## Proton affinities, calculated (gas phase, 298.15 K, ±0.5 kcal/mol)

### Nc1ncsn1

ion formed	atom	proton affinity (kcal/mol)
Nc1ncs[nH+]1	N	210.1
Nc1nsc[nH+]1	N	209.3
[NH3+]c1ncsn1	N	198.2

### CCCC#CCNC(C)=O

ion formed	atom	proton affinity (kcal/mol)
CCCC#CCNC(C)=[OH+]	O	217.9

### CC(=O)CCOC=O

ion formed	atom	proton affinity (kcal/mol)
CC(=[OH+])CCOC=O	O	206.9
CC(=O)CCOC=[OH+]	O	198.4